## Bond lengths and angles of CCCNc1cccc(C#N)c1, computed (isolated molecules, atoms numbered as in the SMILES, hydrogens last)

bond: length (Å)
- C1-C2: 1.521
- C2-C3: 1.517
- C3-N4: 1.449
- N4-C5: 1.382
- C5:C6: 1.405
- C6:C7: 1.383
- C7:C8: 1.392
- C8:C9: 1.392
- C9-C10: 1.436
- C10#N11: 1.158
- C9:C12: 1.398
- C12:C5: 1.396

angle: value (degrees)
- C1-C2-C3: 111.7
- C2-C3-N4: 110.4
- C3-N4-C5: 120.8
- N4-C5-C6: 119.7
- N4-C5-C12: 121.8
- C6-C5-C12: 118.5
- C5-C6-C7: 121.0
- C6-C7-C8: 120.8
- C7-C8-C9: 118.3
- C8-C9-C10: 119.7
- C8-C9-C12: 121.6
- C10-C9-C12: 118.8
- C9-C10-N11: 179.8
- C9-C12-C5: 119.8